Computed bonds broken and formed (isolated molecules, 298.15 K, bond dissociation enthalpies in kcal/mol, ±0.5 kcal/mol)

CC(=O)CC[SiH3] + hydrogen peroxide (OO) → methanol (CO) + O=C(O)CC[SiH3]: ΔH -66.4 kcal/mol
  broken: C-C in CC(=O)CC[SiH3] 84.5, O-O in hydrogen peroxide (OO) 50.1
  formed: C-O in methanol (CO) 91.8, C-O in O=C(O)CC[SiH3] 109.2